## Deprotonation enthalpies of Oc1ccncc1O, computed (isolated molecules, 298.15 K, machine-learned potential, ±0.02 eV)

| ion formed | atom | deprotonation enthalpy (eV) |
| --- | --- | --- |
| [O-]c1ccncc1O | O | 14.361 |
| [O-]c1cnccc1O | O | 14.492 |